Computed proton affinities (gas phase, 298.15 K, machine-learned potential, ±0.6 kcal/mol)

**NC(C(=O)OCCc1ccccc1)[N+](=O)[O-]**

ion formed,atom,proton affinity (kcal/mol)
[NH3+]C(C(=O)OCCc1ccccc1)[N+](=O)[O-],N,208.7
NC(C(=[OH+])OCCc1ccccc1)[N+](=O)[O-],O,200.2

**CCCC(=O)Nc1cccc(CO)c1**

ion formed,atom,proton affinity (kcal/mol)
CCCC(=[OH+])Nc1cccc(CO)c1,O,219.2
CCCC(=O)Nc1cccc(C[OH2+])c1,O,195.1

**COC(=O)C=C(C)c1ccc(Cl)cc1**

ion formed,atom,proton affinity (kcal/mol)
COC(=[OH+])C=C(C)c1ccc(Cl)cc1,O,209.6

**O=CCC(CC1CC1)C1CC1**

ion formed,atom,proton affinity (kcal/mol)
[OH+]=CCC(CC1CC1)C1CC1,O,195.9